Bond lengths and angles of C1CC[C@]23NCN[C@H]2NCC[C@H]3C1 (computed, gas phase, atoms numbered as in the SMILES, hydrogens last):

bond: length (Å)
C1-C2: 1.526
C2-C3: 1.527
C3-C4: 1.536
C4-N5: 1.474
N5-C6: 1.470
C6-N7: 1.469
N7-C8: 1.452
C8-N9: 1.464
N9-C10: 1.462
C10-C11: 1.524
C11-C12: 1.520
C12-C13: 1.525
C13-C1: 1.526
C8-C4: 1.534
C12-C4: 1.533
C1-H14: 1.091
C1-H15: 1.094
C2-H16: 1.091
C2-H17: 1.095
C3-H18: 1.091
C3-H19: 1.094
N5-H20: 1.010
C6-H21: 1.096
C6-H22: 1.092
N7-H23: 1.010
C8-H24: 1.093
N9-H25: 1.015
C10-H26: 1.090
C10-H27: 1.094
C11-H28: 1.093
C11-H29: 1.093
C12-H30: 1.099
C13-H31: 1.095
C13-H32: 1.092

angle: value (degrees)
C2-C1-C13: 111.5
C1-C2-C3: 111.7
C2-C3-C4: 111.4
C3-C4-N5: 112.8
C3-C4-C8: 111.7
C3-C4-C12: 108.5
N5-C4-C8: 98.4
N5-C4-C12: 112.9
C8-C4-C12: 112.3
C4-N5-C6: 105.2
N5-C6-N7: 104.8
C6-N7-C8: 107.2
N7-C8-N9: 110.3
N7-C8-C4: 101.7